**Heats of reaction (computed, isolated molecules, 298.15 K, machine-learned potential, ±3 kJ/mol)**

| reaction | type | reaction enthalpy (kJ/mol) |
| --- | --- | --- |
| C#CCNS(=O)(=O)CCN + ClCl → C#CCNS(=O)(=O)CC(N)Cl + Cl | chlorination of a saturated carbon | -127 |
| CCCC(N)CC(C)=O + NO → CCCC(N)CC(C)=NO + O | oxime formation | -38 |